Conformers of C1C[C@H]2CNCC[C@H]3CCN[C@@H]3[C@@H]2C1, computed (isolated molecules, atoms numbered as in the SMILES, hydrogens last, machine-learned potential, ±0.4 kJ/mol)

conformer,shape,relative energy (kJ/mol)
1,differs in other angles,0.00
2,differs in other angles,3.53
3,differs in other angles,6.83
4,differs in other angles,12.56
5,differs in other angles,20.71